Enthalpies of isomers (computed, gas phase, 298.15 K)

C14H16OS (±3 kJ/mol):

{"isomer": "COc1ccc(CCCc2cccs2)cc1", "enthalpy_above_the_lowest_of_these_kj_per_mol": 0}
{"isomer": "COc1ccc(/C=C/C=C/C=C\\SC)cc1", "enthalpy_above_the_lowest_of_these_kj_per_mol": 116}
{"isomer": "Cc1ccc(/C=C/C=C\\C=C\\[S@@](C)=O)cc1", "enthalpy_above_the_lowest_of_these_kj_per_mol": 136}
{"isomer": "C[S@@](=O)/C=C/C=C/C=C/Cc1ccccc1", "enthalpy_above_the_lowest_of_these_kj_per_mol": 154}
{"isomer": "C=C[C@@H](S/C=C\\[C@@H]1CO1)c1ccc(C)cc1", "enthalpy_above_the_lowest_of_these_kj_per_mol": 183}
{"isomer": "C=C[C@@H](Oc1ccccc1)S/C=C\\C1CC1", "enthalpy_above_the_lowest_of_these_kj_per_mol": 191}
{"isomer": "C=C[C@@H](S/C=C\\Cc1ccccc1)[C@H]1CO1", "enthalpy_above_the_lowest_of_these_kj_per_mol": 193}
{"isomer": "C=C[C@@H](S/C=C\\Oc1ccccc1)C1CC1", "enthalpy_above_the_lowest_of_these_kj_per_mol": 196}

C4H6OS (±1.2 kJ/mol):

{"isomer": "CC(=O)[C@@H]1CS1", "enthalpy_above_the_lowest_of_these_kj_per_mol": 0}
{"isomer": "O=C/C=C/CS", "enthalpy_above_the_lowest_of_these_kj_per_mol": 21}
{"isomer": "O=C[C@@H]1CCS1", "enthalpy_above_the_lowest_of_these_kj_per_mol": 33}
{"isomer": "CC#C[C@@H](O)S", "enthalpy_above_the_lowest_of_these_kj_per_mol": 120}
{"isomer": "C1O[C@@H]1[C@H]1CS1", "enthalpy_above_the_lowest_of_these_kj_per_mol": 121}
{"isomer": "C#CCSCO", "enthalpy_above_the_lowest_of_these_kj_per_mol": 143}
{"isomer": "C#CC[S@@](C)=O", "enthalpy_above_the_lowest_of_these_kj_per_mol": 186}
{"isomer": "OC[C@@H]1C=C1S", "enthalpy_above_the_lowest_of_these_kj_per_mol": 201}

C6H10O4S (±0.9 kJ/mol):

{"isomer": "CS(=O)(=O)[C@@H]1CO[C@@H](C=O)C1", "enthalpy_above_the_lowest_of_these_kj_per_mol": 0}
{"isomer": "CS(=O)(=O)[C@@H]1CO[C@H](C=O)C1", "enthalpy_above_the_lowest_of_these_kj_per_mol": 1}

C7H14O3 (±1.9 kJ/mol):

{"isomer": "COC(=O)OCC(C)(C)C", "enthalpy_above_the_lowest_of_these_kj_per_mol": 0}
{"isomer": "CC[C@@H](C)OC(=O)COC", "enthalpy_above_the_lowest_of_these_kj_per_mol": 66}
{"isomer": "COCCC(=O)CCCO", "enthalpy_above_the_lowest_of_these_kj_per_mol": 116}
{"isomer": "COCCC(O)(O)C1CC1", "enthalpy_above_the_lowest_of_these_kj_per_mol": 148}

C15H23N3O3S2 (±1.4 kJ/mol):

{"isomer": "O=S(=O)(CS[C@@H]1C[C@@H]2[C@@H](CCO)CN[C@@H]2CN1)c1cccnc1", "enthalpy_above_the_lowest_of_these_kj_per_mol": 0}
{"isomer": "O=S(=O)(CS[C@@H]1C[C@@H]2[C@H](CCO)CN[C@@H]2CN1)c1cccnc1", "enthalpy_above_the_lowest_of_these_kj_per_mol": 4}
{"isomer": "O=S(=O)(CS[C@@H]1C[C@H]2[C@@H](CCO)CN[C@@H]2CN1)c1cccnc1", "enthalpy_above_the_lowest_of_these_kj_per_mol": 7}
{"isomer": "O=S(=O)(CS[C@@H]1C[C@@H]2[C@H](CCO)CN[C@H]2CN1)c1cccnc1", "enthalpy_above_the_lowest_of_these_kj_per_mol": 14}

C10H16NO3P (±3 kJ/mol):

{"isomer": "COP(=O)(OC)c1cccc(CCN)c1", "enthalpy_above_the_lowest_of_these_kj_per_mol": 0}
{"isomer": "COP(=O)(OC)c1ncccc1C(C)C", "enthalpy_above_the_lowest_of_these_kj_per_mol": 12}
{"isomer": "COP(=O)(OC)c1ccc(N(C)C)cc1", "enthalpy_above_the_lowest_of_these_kj_per_mol": 34}
{"isomer": "COCCOc1cc(O)cc(P(C)C)n1", "enthalpy_above_the_lowest_of_these_kj_per_mol": 290}

C7H12BrNO (±0.8 kJ/mol):

{"isomer": "O/N=C/[C@@H]1CCC[C@H](Br)C1", "enthalpy_above_the_lowest_of_these_kj_per_mol": 0}
{"isomer": "O/N=C/[C@@H]1CCC[C@@H](Br)C1", "enthalpy_above_the_lowest_of_these_kj_per_mol": 0}
{"isomer": "O/N=C\\[C@@H]1CCC[C@H](Br)C1", "enthalpy_above_the_lowest_of_these_kj_per_mol": 3}
{"isomer": "O/N=C\\[C@@H]1CCC[C@@H](Br)C1", "enthalpy_above_the_lowest_of_these_kj_per_mol": 3}

C9H14S (±0.8 kJ/mol):

{"isomer": "C1C[C@@H]2C[C@@H]3S[C@@H]3C[C@H]2C1", "enthalpy_above_the_lowest_of_these_kj_per_mol": 0}
{"isomer": "C1C[C@@H]2C[C@@H]3S[C@@H]3C[C@@H]2C1", "enthalpy_above_the_lowest_of_these_kj_per_mol": 2}
{"isomer": "C1C[C@@H]2C[C@@H]3S[C@H]3C[C@@H]2C1", "enthalpy_above_the_lowest_of_these_kj_per_mol": 111}
{"isomer": "C1C[C@@H]2C[C@@H]3S[C@H]3C[C@H]2C1", "enthalpy_above_the_lowest_of_these_kj_per_mol": 112}